**Bond strengths, calculated (gas phase, 298.15 K, machine-learned potential, ±0.5 kcal/mol)**

NCOP(=O)(O)O:

bond,radicals formed,bond dissociation enthalpy (kcal/mol)
O-P,NCO[P](=O)O + [OH],122.9
O-H,NCOP([O])(=O)O + [H],113.0
O-P,NC[O] + O=[P](O)O,113.0
N-H,[NH]COP(=O)(O)O + [H],102.8
C-H,N[CH]OP(=O)(O)O + [H],97.3
C-N,[NH2] + [CH2]OP(=O)(O)O,92.5
C-O,[CH2]N + [O]P(=O)(O)O,92.0

CC(C)(C)N1CCC(S(C)(=O)=O)CC1=O:

bond,radicals formed,bond dissociation enthalpy (kcal/mol)
C-H,[CH2]S(=O)(=O)C1CCN(C(C)(C)C)C(=O)C1 + [H],104.6
C-H,[CH2]C(C)(C)N1CCC(S(C)(=O)=O)CC1=O + [H],102.1
C-H,CC(C)(C)N1C[CH]C(S(C)(=O)=O)CC1=O + [H],97.9
C-H,CC(C)(C)N1CC[C](S(C)(=O)=O)CC1=O + [H],96.4
C-H,CC(C)(C)N1CCC(S(C)(=O)=O)[CH]C1=O + [H],93.9
C-H,CC(C)(C)N1[CH]CC(S(C)(=O)=O)CC1=O + [H],91.3
C-N,C[C](C)C + CS(=O)(=O)C1CC[N]C(=O)C1,87.3
C-C,[CH3] + C[C](C)N1CCC(S(C)(=O)=O)CC1=O,82.7
C-S,CC(C)(C)N1CCC([S](=O)=O)CC1=O + [CH3],72.0
C-S,CC(C)(C)N1CC[CH]CC1=O + C[S](=O)=O,70.4

CN(C)COC(=O)CBr:

bond,radicals formed,bond dissociation enthalpy (kcal/mol)
C-O,CN(C)C[O] + O=[C]CBr,98.6
C-H,CN(C)[CH]OC(=O)CBr + [H],97.0
C-H,[CH2]N(C)COC(=O)CBr + [H],95.2
C-H,CN(C)COC(=O)[CH]Br + [H],94.1
C-C,CN(C)CO[C]=O + [CH2]Br,88.1
C-O,[CH2]N(C)C + [O]C(=O)CBr,87.1
C-N,C[N]C + [CH2]OC(=O)CBr,85.0
C-N,[CH3] + C[N]COC(=O)CBr,82.9
C-Br,[CH2]C(=O)OCN(C)C + [Br],63.9